## Acidities (calculated, gas phase, 298.15 K, ±0.5 kcal/mol)

### C=CC(O)C(=O)OCC(=O)O

ion formed                atom  deprotonation enthalpy (kcal/mol)
C=CC(O)C(=O)OCC(=O)[O-]   O     331.0
C=C[C-](O)C(=O)OCC(=O)O   C     336.5
C=CC([O-])C(=O)OCC(=O)O   O     355.0
C=CC(O)C(=O)O[CH-]C(=O)O  C     356.2

### C=C(C)CN=CB(O)O

ion formed          atom  deprotonation enthalpy (kcal/mol)
C=C(C)CN=CB([O-])O  O     355.2

### C=Cc1cccc(C(=O)NCN(C)C)c1

ion formed                    atom  deprotonation enthalpy (kcal/mol)
C=Cc1cccc(C(=O)[N-]CN(C)C)c1  N     349.0

### CCNS(=O)(=O)c1cccc(C(F)(F)F)c1

ion formed                         atom  deprotonation enthalpy (kcal/mol)
CC[N-]S(=O)(=O)c1cccc(C(F)(F)F)c1  N     337.5

### CCC(=O)N(C)COC

ion formed          atom  deprotonation enthalpy (kcal/mol)
C[CH-]C(=O)N(C)COC  C     371.1

### NCN1CC([N+](=O)[O-])CC1=O

ion formed                     atom  deprotonation enthalpy (kcal/mol)
NCN1C[C-]([N+](=O)[O-])CC1=O   C     342.4
NCN1CC([N+](=O)[O-])[CH-]C1=O  C     353.7

### CC(C#N)CC#N

ion formed       atom  deprotonation enthalpy (kcal/mol)
CC(C#N)[CH-]C#N  C     360.3
C[C-](C#N)CC#N   C     362.1

### NCNc1cccc(Cc2ccccc2)c1

ion formed                  atom  deprotonation enthalpy (kcal/mol)
NC[N-]c1cccc(Cc2ccccc2)c1   N     359.6
[NH-]CNc1cccc(Cc2ccccc2)c1  N     382.7

### C1CNC2CCC2C1

ion formed       atom  deprotonation enthalpy (kcal/mol)
C1C[N-]C2CCC2C1  N     388.8

### C=CC1CCC(=O)C(C(C)=O)C1

ion formed                    atom  deprotonation enthalpy (kcal/mol)
C=CC1CCC(=O)[C-](C(C)=O)C1    C     339.5
C=CC1C[CH-]C(=O)C(C(C)=O)C1   C     355.8
C=CC1CCC(=O)C(C([CH2-])=O)C1  C     356.3